Bond lengths and angles, calculated (isolated molecules, atoms numbered as in the SMILES, hydrogens last):

**N#Cc1cccc(S(=O)(=O)NCCO)c1**

bond: length (Å)
- N1#C2: 1.158
- C2-C3: 1.435
- C3:C4: 1.397
- C4:C5: 1.388
- C5:C6: 1.391
- C6:C7: 1.393
- C7-S8: 1.766
- S8=O9: 1.430
- S8=O10: 1.424
- S8-N11: 1.629
- N11-C12: 1.470
- C12-C13: 1.521
- C13-O14: 1.411
- C7:C15: 1.389
- C15:C3: 1.394
- C4-H16: 1.080
- C5-H17: 1.080
- C6-H18: 1.081
- N11-H19: 1.010
- C12-H20: 1.094
- C12-H21: 1.089
- C13-H22: 1.089
- C13-H23: 1.093
- O14-H24: 0.964
- C15-H25: 1.080

angle: value (degrees)
- N1-C2-C3: 179.4
- C2-C3-C4: 119.7
- C2-C3-C15: 119.8
- C4-C3-C15: 120.5
- C3-C4-C5: 119.9
- C4-C5-C6: 120.3
- C5-C6-C7: 119.2
- C6-C7-S8: 120.0
- C6-C7-C15: 121.4
- S8-C7-C15: 118.6
- C7-S8-O9: 106.7
- C7-S8-O10: 108.0
- C7-S8-N11: 106.3
- O9-S8-O10: 121.4

**OCCc1c(Cl)c(CO[C@@H]2CCC[C@@H]3CCS[C@@H]32)nc2oncc12**

bond: length (Å)
- O1-C2: 1.417
- C2-C3: 1.520
- C3-C4: 1.499
- C4:C5: 1.387
- C5-Cl6: 1.730
- C5:C7: 1.418
- C7-C8: 1.507
- C8-O9: 1.414
- O9-C10: 1.431
- C10-C11: 1.535
- C11-C12: 1.537
- C12-C13: 1.526
- C13-C14: 1.533
- C14-C15: 1.526
- C15-C16: 1.521
- C16-S17: 1.822
- S17-C18: 1.820
- C7:N19: 1.333
- N19:C20: 1.321
- C20:O21: 1.347
- O21:N22: 1.400
- N22:C23: 1.304
- C23:C24: 1.427
- C24:C4: 1.401
- C18-C10: 1.521
- C24:C20: 1.385
- C18-C14: 1.543
- O1-H25: 0.959
- C2-H26: 1.094
- C2-H27: 1.093
- C3-H28: 1.092
- C3-H29: 1.087
- C8-H30: 1.088
- C8-H31: 1.093
- C10-H32: 1.092
- C11-H33: 1.091
- C11-H34: 1.091
- C12-H35: 1.093
- C12-H36: 1.090
- C13-H37: 1.091
- C13-H38: 1.091
- C14-H39: 1.095
- C15-H40: 1.089
- C15-H41: 1.092
- C16-H42: 1.088
- C16-H43: 1.090
- C18-H44: 1.091
- C23-H45: 1.078

angle: value (degrees)
- O1-C2-C3: 107.8
- C2-C3-C4: 112.1
- C3-C4-C5: 125.4
- C3-C4-C24: 120.5
- C5-C4-C24: 114.1
- C4-C5-Cl6: 119.8
- C4-C5-C7: 122.0
- Cl6-C5-C7: 118.1
- C5-C7-C8: 121.3
- C5-C7-N19: 122.9
- C8-C7-N19: 115.7
- C7-C8-O9: 111.4
- C8-O9-C10: 113.6
- O9-C10-C11: 110.0

**OCCc1c(Cl)c(CO[C@@H]2CCC[C@@H]3CCS[C@H]32)nc2oncc12**

bond: length (Å)
- O1-C2: 1.410
- C2-C3: 1.530
- C3-C4: 1.498
- C4:C5: 1.391
- C5-Cl6: 1.729
- C5:C7: 1.418
- C7-C8: 1.500
- C8-O9: 1.413
- O9-C10: 1.421
- C10-C11: 1.529
- C11-C12: 1.529
- C12-C13: 1.529
- C13-C14: 1.519
- C14-C15: 1.519
- C15-C16: 1.529
- C16-S17: 1.835
- S17-C18: 1.819
- C7:N19: 1.332
- N19:C20: 1.321
- C20:O21: 1.346
- O21:N22: 1.401
- N22:C23: 1.304
- C23:C24: 1.428
- C24:C4: 1.401
- C18-C10: 1.509
- C24:C20: 1.386
- C18-C14: 1.523
- O1-H25: 0.961
- C2-H26: 1.088
- C2-H27: 1.096
- C3-H28: 1.092
- C3-H29: 1.087
- C8-H30: 1.095
- C8-H31: 1.091
- C10-H32: 1.098
- C11-H33: 1.091
- C11-H34: 1.093
- C12-H35: 1.094
- C12-H36: 1.090
- C13-H37: 1.092
- C13-H38: 1.094
- C14-H39: 1.098
- C15-H40: 1.091
- C15-H41: 1.092
- C16-H42: 1.087
- C16-H43: 1.089
- C18-H44: 1.094
- C23-H45: 1.078

angle: value (degrees)
- O1-C2-C3: 113.1
- C2-C3-C4: 111.2
- C3-C4-C5: 125.0
- C3-C4-C24: 120.8
- C5-C4-C24: 114.2
- C4-C5-Cl6: 120.0
- C4-C5-C7: 121.8
- Cl6-C5-C7: 118.3
- C5-C7-C8: 121.0
- C5-C7-N19: 123.1
- C8-C7-N19: 115.9
- C7-C8-O9: 107.4
- C8-O9-C10: 113.1
- O9-C10-C11: 111.1

**OCCc1c(Cl)c(CO[C@@H]2CCC[C@H]3CCS[C@@H]32)nc2oncc12**

bond: length (Å)
- O1-C2: 1.418
- C2-C3: 1.521
- C3-C4: 1.496
- C4:C5: 1.388
- C5-Cl6: 1.730
- C5:C7: 1.413
- C7-C8: 1.506
- C8-O9: 1.415
- O9-C10: 1.426
- C10-C11: 1.530
- C11-C12: 1.530
- C12-C13: 1.531
- C13-C14: 1.521
- C14-C15: 1.518
- C15-C16: 1.528
- C16-S17: 1.830
- S17-C18: 1.822
- C7:N19: 1.335
- N19:C20: 1.321
- C20:O21: 1.346
- O21:N22: 1.402
- N22:C23: 1.304
- C23:C24: 1.428
- C24:C4: 1.398
- C18-C10: 1.521
- C24:C20: 1.387
- C18-C14: 1.524
- O1-H25: 0.958
- C2-H26: 1.093
- C2-H27: 1.094
- C3-H28: 1.088
- C3-H29: 1.090
- C8-H30: 1.092
- C8-H31: 1.088
- C10-H32: 1.093
- C11-H33: 1.093
- C11-H34: 1.091
- C12-H35: 1.090
- C12-H36: 1.092
- C13-H37: 1.095
- C13-H38: 1.092
- C14-H39: 1.095
- C15-H40: 1.093
- C15-H41: 1.091
- C16-H42: 1.090
- C16-H43: 1.087
- C18-H44: 1.094
- C23-H45: 1.078

angle: value (degrees)
- O1-C2-C3: 106.9
- C2-C3-C4: 110.4
- C3-C4-C5: 123.8
- C3-C4-C24: 121.9
- C5-C4-C24: 114.2
- C4-C5-Cl6: 119.2
- C4-C5-C7: 122.2
- Cl6-C5-C7: 118.6
- C5-C7-C8: 121.1
- C5-C7-N19: 122.8
- C8-C7-N19: 116.0
- C7-C8-O9: 111.1
- C8-O9-C10: 114.0
- O9-C10-C11: 109.0

**OCCc1c(Cl)c(CO[C@@H]2CCC[C@H]3CCS[C@H]32)nc2oncc12**

bond: length (Å)
- O1-C2: 1.421
- C2-C3: 1.519
- C3-C4: 1.498
- C4:C5: 1.390
- C5-Cl6: 1.735
- C5:C7: 1.414
- C7-C8: 1.500
- C8-O9: 1.413
- O9-C10: 1.426
- C10-C11: 1.522
- C11-C12: 1.523
- C12-C13: 1.523
- C13-C14: 1.528
- C14-C15: 1.526
- C15-C16: 1.529
- C16-S17: 1.825
- S17-C18: 1.828
- C7:N19: 1.333
- N19:C20: 1.321
- C20:O21: 1.346
- O21:N22: 1.405
- N22:C23: 1.303
- C23:C24: 1.427
- C24:C4: 1.398
- C18-C10: 1.523
- C24:C20: 1.388
- C18-C14: 1.531
- O1-H25: 0.958
- C2-H26: 1.093
- C2-H27: 1.093
- C3-H28: 1.090
- C3-H29: 1.088
- C8-H30: 1.091
- C8-H31: 1.096
- C10-H32: 1.098
- C11-H33: 1.091
- C11-H34: 1.092
- C12-H35: 1.090
- C12-H36: 1.092
- C13-H37: 1.093
- C13-H38: 1.092
- C14-H39: 1.093
- C15-H40: 1.091
- C15-H41: 1.091
- C16-H42: 1.087
- C16-H43: 1.088
- C18-H44: 1.090
- C23-H45: 1.077

angle: value (degrees)
- O1-C2-C3: 107.1
- C2-C3-C4: 111.9
- C3-C4-C5: 123.8
- C3-C4-C24: 122.1
- C5-C4-C24: 114.1
- C4-C5-Cl6: 119.4
- C4-C5-C7: 122.2
- Cl6-C5-C7: 118.4
- C5-C7-C8: 120.8
- C5-C7-N19: 122.8
- C8-C7-N19: 116.3
- C7-C8-O9: 107.6
- C8-O9-C10: 113.8
- O9-C10-C11: 111.7

**CO[C@@]12CC[C@@]1(C(N)=O)[C@@H](C(=O)OCC(N)=O)NCN2**

bond: length (Å)
- C1-O2: 1.423
- O2-C3: 1.431
- C3-C4: 1.536
- C4-C5: 1.566
- C5-C6: 1.557
- C6-C7: 1.559
- C7-N8: 1.354
- C7=O9: 1.219
- C6-C10: 1.535
- C10-C11: 1.520
- C11=O12: 1.203
- C11-O13: 1.343
- O13-C14: 1.432
- C14-C15: 1.518
- C15-N16: 1.349
- C15=O17: 1.215
- C10-N18: 1.476
- N18-C19: 1.489
- C19-N20: 1.465
- C6-C3: 1.540
- N20-C3: 1.437
- C1-H21: 1.091
- C1-H22: 1.088
- C1-H23: 1.087
- C4-H24: 1.087
- C4-H25: 1.086
- C5-H26: 1.082
- C5-H27: 1.082
- N8-H28: 1.014
- N8-H29: 1.004
- C10-H30: 1.096
- C14-H31: 1.087
- C14-H32: 1.085
- N16-H33: 1.008
- N16-H34: 1.004
- N18-H35: 1.013
- C19-H36: 1.088
- C19-H37: 1.089
- N20-H38: 1.012

angle: value (degrees)
- C1-O2-C3: 113.5
- O2-C3-C4: 106.8
- O2-C3-C6: 105.5
- O2-C3-N20: 106.6
- C4-C3-C6: 88.8
- C4-C3-N20: 130.7
- C6-C3-N20: 115.5
- C3-C4-C5: 85.7
- C4-C5-C6: 87.1
- C5-C6-C7: 105.2
- C5-C6-C10: 132.4
- C5-C6-C3: 85.9
- C7-C6-C10: 110.5
- C7-C6-C3: 112.0